# Isomers, calculated (gas phase, 298.15 K)

## C11H12ClNO2 (±0.2 kcal/mol)

| isomer | ΔH relative to the lowest isomer listed (kcal/mol) |
| --- | --- |
| Nc1ccc([C@H](O)/C=C/C(=O)CCl)cc1 | 0.0 |
| Nc1ccc([C@H](O)/C=C\C(=O)CCl)cc1 | 1.7 |

## C8H17NOSi (±0.2 kcal/mol)

| isomer | ΔH relative to the lowest isomer listed (kcal/mol) |
| --- | --- |
| C=CO[C@H](N)/C=C/[Si](C)(C)C | 0.0 |
| C=CO[C@H](N)/C=C\[Si](C)(C)C | 1.8 |

## C5H9ClO2S (±0.19 kcal/mol)

| isomer | ΔH relative to the lowest isomer listed (kcal/mol) |
| --- | --- |
| C/C(=C\CCl)S(C)(=O)=O | 0.0 |
| C/C(=C/CCl)S(C)(=O)=O | 1.1 |

## C19H25NO2S (±1 kcal/mol)

| isomer | ΔH relative to the lowest isomer listed (kcal/mol) |
| --- | --- |
| CCc1ccc(CSc2ccc(CO)c(CC)c2CCO)nc1 | 0.0 |
| C#Cc1scc(CO)c1C(=O)[C@]1(NC)CC[C@H]2CCCC[C@@H]2C1 | 39.2 |

## C13H16N4O3S (±0.3 kcal/mol)

| isomer | ΔH relative to the lowest isomer listed (kcal/mol) |
| --- | --- |
| O=C(O[C@H]1C[C@H]2OCCC[C@H]2N1)[C@@H]1Cc2nncnc2S1 | 0.0 |
| O=C(O[C@H]1C[C@H]2OCCC[C@H]2N1)[C@H]1Cc2nncnc2S1 | 0.9 |
| O=C(O[C@H]1C[C@@H]2OCCC[C@H]2N1)[C@H]1Cc2nncnc2S1 | 2.2 |
| O=C(O[C@H]1C[C@H]2OCCC[C@@H]2N1)[C@H]1Cc2nncnc2S1 | 5.0 |

## C4H7F3OSi (±0.19 kcal/mol)

| isomer | ΔH relative to the lowest isomer listed (kcal/mol) |
| --- | --- |
| O/C(=C\C(F)(F)F)C[SiH3] | 0.0 |
| O/C(=C/C(F)(F)F)C[SiH3] | 1.7 |

## C11H24N2O2 (±0.2 kcal/mol)

| isomer | ΔH relative to the lowest isomer listed (kcal/mol) |
| --- | --- |
| CN(CNCCO)[C@H]1CCC[C@H]1CCO | 0.0 |
| CN(CNCCO)[C@H]1CCC[C@@H]1CCO | 0.5 |

## C11H11F3O4 (±0.8 kcal/mol)

| isomer | ΔH relative to the lowest isomer listed (kcal/mol) |
| --- | --- |
| Cc1ccc(COC(=O)OCOC(F)(F)F)cc1 | 0.0 |
| O=C(OCCO)OCc1ccc(C(F)(F)F)cc1 | 4.0 |